Vibrations, computed (isolated molecules, harmonic)

CS[C@@H](O)C(=O)OCS, C4H8O3S2

Harmonic vibrations (cm^-1): 49, 49, 80, 102, 171, 185, 209, 257, 297, 319, 364, 418, 448, 521, 641, 718, 730, 745, 814, 827, 928, 980, 995, 1007, 1082, 1112, 1206, 1282, 1293, 1312, 1360, 1368, 1446, 1474, 1480, 1491, 1780, 2709, 3049, 3106, 3110, 3144, 3150, 3188, 3742
Zero-point energy: 78.3 kcal/mol
Entropy at 298.15 K (vibrations below 60 cm^-1 counted as 60): 438.0 J/(mol K)
Rotational constants (GHz): 1.818, 0.766, 0.660

CSCOC(=O)[C@@H](O)C#N, C5H7NO3S

Harmonic vibrations (cm^-1): 40, 43, 85, 92, 134, 164, 202, 231, 270, 349, 358, 398, 431, 488, 598, 650, 720, 776, 779, 884, 937, 944, 986, 994, 1044, 1144, 1226, 1290, 1303, 1349, 1356, 1373, 1446, 1467, 1478, 1492, 1812, 2292, 3050, 3072, 3098, 3145, 3156, 3172, 3730
Zero-point energy: 77.3 kcal/mol
Entropy at 298.15 K (vibrations below 60 cm^-1 counted as 60): 443.7 J/(mol K)
Rotational constants (GHz): 1.795, 0.776, 0.614

CSCOC(=O)[C@@H](O)C(C)=O, C6H10O4S

Harmonic vibrations (cm^-1): 30, 37, 68, 78, 87, 132, 157, 178, 203, 230, 308, 360, 394, 433, 444, 481, 516, 641, 716, 729, 745, 770, 825, 866, 934, 982, 991, 1016, 1042, 1050, 1162, 1207, 1231, 1288, 1306, 1350, 1354, 1372, 1409, 1430, 1463, 1471, 1478, 1484, 1493, 1775, 1797, 3040, 3050, 3054, 3097, 3118, 3142, 3153, 3170, 3170, 3690
Zero-point energy: 101.8 kcal/mol
Entropy at 298.15 K (vibrations below 60 cm^-1 counted as 60): 477.2 J/(mol K)
Rotational constants (GHz): 1.352, 0.651, 0.589

CSCOC(=O)[C@@H](O)C(F)(F)F, C5H7F3O3S

Harmonic vibrations (cm^-1): 24, 44, 61, 88, 94, 145, 166, 210, 231, 262, 336, 340, 372, 398, 438, 514, 535, 569, 654, 713, 722, 779, 782, 888, 898, 946, 980, 985, 1045, 1156, 1172, 1223, 1244, 1288, 1298, 1328, 1357, 1373, 1390, 1454, 1469, 1479, 1494, 1802, 3051, 3090, 3097, 3144, 3157, 3170, 3737
Zero-point energy: 81.8 kcal/mol
Entropy at 298.15 K (vibrations below 60 cm^-1 counted as 60): 476.9 J/(mol K)
Rotational constants (GHz): 1.321, 0.542, 0.449